## Calculated enthalpies of homolysis of NCC1CC(C2CC2)CCC1Cc1ccccc1 (isolated molecules, 298.15 K, ±0.03 eV)

bond: radicals formed; enthalpy of homolysis (eV)
C-N: [NH2] + [CH2]C1CC(C2CC2)CCC1Cc1ccccc1; 3.735
C-C: [CH2]N + [CH]1CC(C2CC2)CCC1Cc1ccccc1; 3.497
C-C: NCC1C[CH]CCC1Cc1ccccc1 + [CH]1CC1; 4.283
C-C: NCC1[CH]CCC(C2CC2)C1 + [CH2]c1ccccc1; 3.322
C-C: [CH2]C1CCC(C2CC2)CC1CN + [c]1ccccc1; 4.483
N-H: [NH]CC1CC(C2CC2)CCC1Cc1ccccc1 + [H]; 4.378
C-H: N[CH]C1CC(C2CC2)CCC1Cc1ccccc1 + [H]; 4.018
C-H: NC[C]1CC(C2CC2)CCC1Cc1ccccc1 + [H]; 4.211
C-H: NCC1[CH]C(C2CC2)CCC1Cc1ccccc1 + [H]; 4.347
C-H: NCC1C[C](C2CC2)CCC1Cc1ccccc1 + [H]; 4.212
C-H: NCC1CC([C]2CC2)CCC1Cc1ccccc1 + [H]; 4.615
C-H: NCC1CC(C2[CH]C2)CCC1Cc1ccccc1 + [H]; 4.784
C-H: NCC1CC(C2CC2)[CH]CC1Cc1ccccc1 + [H]; 4.328
C-H: NCC1CC(C2CC2)C[CH]C1Cc1ccccc1 + [H]; 4.297
C-H: NCC1CC(C2CC2)CC[C]1Cc1ccccc1 + [H]; 4.225
C-H: NCC1CC(C2CC2)CCC1[CH]c1ccccc1 + [H]; 3.880
C-H: NCC1CC(C2CC2)CCC1Cc1[c]cccc1 + [H]; 4.926
C-H: NCC1CC(C2CC2)CCC1Cc1c[c]ccc1 + [H]; 4.941
C-H: NCC1CC(C2CC2)CCC1Cc1cc[c]cc1 + [H]; 4.953